Computed effects of one substituent (gas phase, 298.15 K, from a machine-learned potential, ±2 kJ/mol)

Deprotonation enthalpy:

substituent    molecule                        product                             deprotonation enthalpy (kJ/mol)
nitro          CCC(=O)C[N+](=O)[O-]            C[CH-]C(=O)C[N+](=O)[O-]            1468.8
4-nitrophenyl  CCC(=O)Cc1ccc([N+](=O)[O-])cc1  C[CH-]C(=O)Cc1ccc([N+](=O)[O-])cc1  1477.3
ethynyl        C#CCC(=O)CC                     C#CCC(=O)[CH-]C                     1516.5
benzyl         CCC(=O)CCc1ccccc1               C[CH-]C(=O)CCc1ccccc1               1517.5
ethyl          CCCC(=O)CC                      C[CH-]C(=O)CCC                      1535.7

substituent    molecule                   product                       deprotonation enthalpy (kJ/mol)
hydroxymethyl  N#Cc1cccc(NC(=O)CCO)c1     N#Cc1cccc([N-]C(=O)CCO)c1     1384.6
chloro         N#Cc1cccc(NC(=O)CCl)c1     N#Cc1cccc([N-]C(=O)CCl)c1     1397.4
H              CC(=O)Nc1cccc(C#N)c1       CC(=O)[N-]c1cccc(C#N)c1       1413.9
methoxy        COCC(=O)Nc1cccc(C#N)c1     COCC(=O)[N-]c1cccc(C#N)c1     1414.8
dimethylamino  CN(C)CC(=O)Nc1cccc(C#N)c1  CN(C)CC(=O)[N-]c1cccc(C#N)c1  1425.5

Proton affinity:

substituent  molecule                 product                      proton affinity (kJ/mol)
formyl       O=CCNC(=O)OCC(=O)O       O=CCNC(=O)[OH+]CC(=O)O       759.6
carboxy      O=C(O)CNC(=O)OCC(=O)O    O=C(O)CNC(=O)[OH+]CC(=O)O    770.0
vinyl        C=CCNC(=O)OCC(=O)O       C=CCNC(=O)[OH+]CC(=O)O       777.7
phenyl       O=C(O)COC(=O)NCc1ccccc1  O=C(O)C[OH+]C(=O)NCc1ccccc1  782.3
hydroxy      O=C(O)COC(=O)NCO         O=C(O)C[OH+]C(=O)NCO         786.0